**Calculated conformers (gas phase, atoms numbered as in the SMILES, hydrogens last, ±0.4 kJ/mol)**

CC(C)c1ccc(C2CC2)s1:

conformer: shape | energy above the lowest (kJ/mol)
1: C1-C2-C4-C5 125°; C6-C7-C8-C9 34° | 0.00
2: C1-C2-C4-C5 118°; C6-C7-C8-C9 -35° | 2.13

CO[C@@H]1CCOC1=O:

conformer: shape; energy above the lowest (kJ/mol)
1: C1-O2-C3-C4 -178°; 0.00
2: C1-O2-C3-C4 -167°; 1.64
3: C1-O2-C3-C4 -85°; 9.98
4: C1-O2-C3-C4 -74°; 10.01
5: C1-O2-C3-C4 64°; 14.70

CC(=O)OCNC(=O)[C@@H](N)C(C)=O:

conformer: shape | energy above the lowest (kJ/mol)
1: C1-C2-O4-C5 179°; C2-O4-C5-N6 -180°; O4-C5-N6-C7 89°; C5-N6-C7-O8 4°; N6-C7-C9-N10 -13°; hydrogen bond N6-H···N10 2.13 Å; hydrogen bond N10-H···O13 2.07 Å | 0.00
2: C1-C2-O4-C5 179°; C2-O4-C5-N6 180°; O4-C5-N6-C7 89°; C5-N6-C7-O8 5°; N6-C7-C9-N10 -9°; hydrogen bond N6-H···N10 2.11 Å; hydrogen bond N10-H···O13 2.07 Å | 0.18
3: C1-C2-O4-C5 -180°; C2-O4-C5-N6 68°; O4-C5-N6-C7 92°; C5-N6-C7-O8 9°; N6-C7-C9-N10 -20° | 3.91
4: C1-C2-O4-C5 -178°; C2-O4-C5-N6 -67°; O4-C5-N6-C7 -92°; C5-N6-C7-O8 -5°; N6-C7-C9-N10 -26° | 4.48

NC(=O)N1CCN(F)CC1:

1: H11-N1-C2-O3 -13°; N1-C2-N4-C5 174° | 0.00
2: H11-N1-C2-O3 -145°; N1-C2-N4-C5 -168° | 2.09
3: H11-N1-C2-O3 145°; N1-C2-N4-C5 166° | 5.37
4: H11-N1-C2-O3 -147°; N1-C2-N4-C5 -179° | 23.11
5: H11-N1-C2-O3 13°; N1-C2-N4-C5 178° | 24.41

C=Cc1cccc(S(=O)(=O)Nc2cnc3cncnc3c2)c1O:

1: C1-C2-C3-C4 29°; C6-C7-S8-O9 25°; C7-S8-N11-C12 -56°; S8-N11-C12-C13 -81°; C7-C22-O23-H35 10°; hydrogen bond O23-H···O10 1.81 Å | 0.00
2: C1-C2-C3-C4 -24°; C6-C7-S8-O9 -17°; C7-S8-N11-C12 -54°; S8-N11-C12-C13 127°; C7-C22-O23-H35 -19°; hydrogen bond O23-H···O10 1.84 Å | 0.32
3: C1-C2-C3-C4 25°; C6-C7-S8-O9 18°; C7-S8-N11-C12 55°; S8-N11-C12-C13 68°; C7-C22-O23-H35 18°; hydrogen bond O23-H···O10 1.83 Å | 0.42
4: C1-C2-C3-C4 -21°; C6-C7-S8-O9 19°; C7-S8-N11-C12 54°; S8-N11-C12-C13 -122°; C7-C22-O23-H35 16°; hydrogen bond O23-H···O10 1.82 Å | 1.28

N[C@@H]1COO[C@@H]2[C@@H](C1)C[C@@H](/C(=C/c1ccccc1)CO)C[C@H]2Br:

1: H24-N1-C2-C3 71°; C9-C10-C11-C12 6°; C11-C12-C13-C14 140°; C10-C11-C19-O20 37°; C11-C19-O20-H44 178°; O5 on C6 equatorial; C8 on C7 equatorial; C11 on C10 equatorial; Br23 on C22 equatorial | 0.00
2: H24-N1-C2-C3 -59°; C9-C10-C11-C12 119°; C11-C12-C13-C14 -140°; C10-C11-C19-O20 -39°; C11-C19-O20-H44 -70°; O5 on C6 equatorial; C8 on C7 equatorial; C11 on C10 equatorial; Br23 on C22 equatorial | 0.01
3: H24-N1-C2-C3 -58°; C9-C10-C11-C12 -140°; C11-C12-C13-C14 48°; C10-C11-C19-O20 62°; C11-C19-O20-H44 60°; O5 on C6 equatorial; C8 on C7 equatorial; C11 on C10 equatorial; Br23 on C22 equatorial | 3.13
4: H24-N1-C2-C3 -178°; C9-C10-C11-C12 21°; C11-C12-C13-C14 134°; C10-C11-C19-O20 57°; C11-C19-O20-H44 68°; O5 on C6 equatorial; C8 on C7 equatorial; C11 on C10 equatorial; Br23 on C22 equatorial | 3.24
5: H24-N1-C2-C3 71°; C9-C10-C11-C12 74°; C11-C12-C13-C14 49°; C10-C11-C19-O20 63°; C11-C19-O20-H44 62°; O5 on C6 equatorial; C8 on C7 equatorial; C11 on C10 equatorial; Br23 on C22 equatorial | 3.68